## Bond dissociation enthalpies (calculated, isolated molecules, 298.15 K, some bonds left out, from a machine-learned potential, ±0.5 kcal/mol)

### CC(=O)COC(=O)c1cccc(O)c1

bond: radicals formed; bond dissociation enthalpy (kcal/mol)
C-H: CC(=O)COC(=O)c1[c]ccc(O)c1 + [H] (hydrogen atom); 114.7
C-H: CC(=O)COC(=O)c1[c]c(O)ccc1 + [H] (hydrogen atom); 114.7
C-H: CC(=O)COC(=O)c1cc[c]c(O)c1 + [H] (hydrogen atom); 113.9
C-H: CC(=O)COC(=O)c1c[c]cc(O)c1 + [H] (hydrogen atom); 113.0
C-O: CC(=O)COC(=O)c1c[c]ccc1 + [OH] (hydroxyl radical); 111.9
C-C: CC(=O)CO[C]=O + Oc1c[c]ccc1; 109.2
C-O: CC(=O)C[O] + O=[C]c1cccc(O)c1; 99.3
C-H: [CH2]C(=O)COC(=O)c1cccc(O)c1 + [H] (hydrogen atom); 96.3
C-H: CC(=O)[CH]OC(=O)c1cccc(O)c1 + [H] (hydrogen atom); 89.8
O-H: CC(=O)COC(=O)c1cccc([O])c1 + [H] (hydrogen atom); 89.3
C-C: [CH3] (methyl radical) + O=[C]COC(=O)c1cccc(O)c1; 85.4
C-O: [CH2]C(C)=O + [O]C(=O)c1cccc(O)c1; 82.0
C-C: C[C]=O (acetyl radical) + [CH2]OC(=O)c1cccc(O)c1; 81.2

### C#Cc1cc(CN)on1

C-C: [C]#C + NCc1c[c]no1; 141.5
C-H: [C]#Cc1cc(CN)on1 + [H] (hydrogen atom); 134.0
C-H: C#Cc1[c]c(CN)on1 + [H] (hydrogen atom); 122.0
C-C: C#Cc1c[c]on1 + [CH2]N; 104.2
N-H: C#Cc1cc(C[NH])on1 + [H] (hydrogen atom); 100.7
C-H: C#Cc1cc([CH]N)on1 + [H] (hydrogen atom); 80.8
C-N: C#Cc1cc([CH2])on1 + [NH2] (amino radical); 73.0

### CCOC(=O)OCS(C)=O

C-O: CC[O] + CS(=O)CO[C]=O; 103.2
C-H: [CH2]COC(=O)OCS(C)=O + [H] (hydrogen atom); 103.1
C-H: [CH2]S(=O)COC(=O)OCC + [H] (hydrogen atom); 101.8
C-H: CCOC(=O)O[CH]S(C)=O + [H] (hydrogen atom); 98.7
C-H: C[CH]OC(=O)OCS(C)=O + [H] (hydrogen atom); 98.7
C-O: [CH2]C (ethyl radical) + CS(=O)COC([O])=O; 91.9
C-C: [CH3] (methyl radical) + [CH2]OC(=O)OCS(C)=O; 91.6
C-O: CCOC([O])=O + [CH2]S(C)=O; 85.4
C-S: CCOC(=O)OC[S]=O + [CH3] (methyl radical); 54.8
C-S: [CH2]OC(=O)OCC + C[S]=O; 50.1

### CSc1cc(F)nc(Cl)c1

C-F: CSc1c[c]nc(Cl)c1 + [F] (fluorine atom); 126.2
C-H: CSc1[c]c(F)nc(Cl)c1 + [H] (hydrogen atom); 115.6
C-H: CSc1[c]c(Cl)nc(F)c1 + [H] (hydrogen atom); 115.4
C-H: [CH2]Sc1cc(F)nc(Cl)c1 + [H] (hydrogen atom); 95.4
C-Cl: CSc1c[c]nc(F)c1 + [Cl] (chlorine atom); 93.3
C-S: C[S] + Fc1c[c]cc(Cl)n1; 88.2
C-S: [CH3] (methyl radical) + Fc1cc([S])cc(Cl)n1; 73.2

### Fc1cnc(C2CC2)cn1

C-F: [F] (fluorine atom) + [c]1cnc(C2CC2)cn1; 125.2
C-C: Fc1cn[c]cn1 + [CH]1CC1; 113.1
C-H: Fc1cnc(C2[CH]C2)cn1 + [H] (hydrogen atom); 110.5
C-H: Fc1cnc(C2CC2)[c]n1 + [H] (hydrogen atom); 108.5
C-H: Fc1[c]nc(C2CC2)cn1 + [H] (hydrogen atom); 108.0
C-H: Fc1cnc([C]2CC2)cn1 + [H] (hydrogen atom); 101.2

### C=CC1CCNC(=O)C1

C-H: [CH]=CC1CCNC(=O)C1 + [H] (hydrogen atom); 111.2
C-H: C=[C]C1CCNC(=O)C1 + [H] (hydrogen atom); 107.8
N-H: C=CC1CC[N]C(=O)C1 + [H] (hydrogen atom); 107.5
C-H: C=CC1[CH]CNC(=O)C1 + [H] (hydrogen atom); 100.0
C-C: [CH]=C (vinyl radical) + O=C1C[CH]CCN1; 99.4
C-H: C=CC1[CH]C(=O)NCC1 + [H] (hydrogen atom); 94.4
C-H: C=CC1C[CH]NC(=O)C1 + [H] (hydrogen atom); 90.8
C-H: C=C[C]1CCNC(=O)C1 + [H] (hydrogen atom); 83.7

### C#CCC1=CC(=O)OC1=O

C-H: [C]#CCC1=CC(=O)OC1=O + [H] (hydrogen atom); 134.0
C-H: C#CCC1=[C]C(=O)OC1=O + [H] (hydrogen atom); 120.1
C-C: [C]#C + [CH2]C1=CC(=O)OC1=O; 109.8
C-C: C#C[CH2] + O=C1[C]=CC(=O)O1; 100.2
C-H: C#C[CH]C1=CC(=O)OC1=O + [H] (hydrogen atom); 79.1

### Cc1ccncc1C1CC1

C-H: Cc1[c]cncc1C1CC1 + [H] (hydrogen atom); 112.8
C-C: Cc1[c]cncc1 + [CH]1CC1; 112.6
C-H: Cc1ccncc1C1[CH]C1 + [H] (hydrogen atom); 109.0
C-H: Cc1c[c]ncc1C1CC1 + [H] (hydrogen atom); 107.3
C-H: Cc1ccn[c]c1C1CC1 + [H] (hydrogen atom); 106.2
C-C: [CH3] (methyl radical) + [c]1ccncc1C1CC1; 102.3
C-H: Cc1ccncc1[C]1CC1 + [H] (hydrogen atom); 97.0
C-H: [CH2]c1ccncc1C1CC1 + [H] (hydrogen atom); 90.7